A relaxed molecule, calculated positions (Å). Atoms in no particular order

atom x y z
C1 1.42 0.96 0.58
C2 -0.64 -0.36 -0.01
C3 -1.78 -2.60 -4.04
C4 0.15 0.46 0.91
N5 2.92 3.46 4.43
F6 -2.77 -3.17 -3.30
H7 -2.11 -1.86 -1.62
C8 2.13 1.73 1.48
C9 -0.32 -0.66 -1.28
C10 1.59 2.01 2.74
H11 1.85 0.75 -0.39
C12 2.32 2.81 3.67
H13 -2.24 -2.03 -4.84
H14 3.10 2.12 1.22
H15 -0.08 1.73 4.06
H16 0.58 -0.31 -1.76
H17 -1.35 0.35 2.44
F18 -1.07 -3.61 -4.58
H19 -1.57 -0.75 0.39
C20 0.33 1.51 3.09
N21 -0.89 -1.78 -3.29
C22 -0.37 0.74 2.17
C23 -1.20 -1.50 -2.08

SMILES: N#Cc1ccc(/C=C/C=N/C(F)F)cc1